**Bond strengths (computed, isolated molecules, 298.15 K, some bonds left out, ±0.6 kcal/mol)**

**N#CNC(C(=O)O)c1ccc(F)cc1**

bond: radicals formed, bond dissociation enthalpy (kcal/mol)
C-F: N#CNC(C(=O)O)c1cc[c]cc1 + fluorine atom ([F]), 126.5
C-H: N#CNC(C(=O)O)c1c[c]c(F)cc1 + hydrogen atom ([H]), 115.6
C-H: N#CNC(C(=O)O)c1[c]cc(F)cc1 + hydrogen atom ([H]), 113.8
C-N: [C]#N + [NH]C(C(=O)O)c1ccc(F)cc1, 113.5
O-H: N#CNC(C([O])=O)c1ccc(F)cc1 + hydrogen atom ([H]), 112.6
C-O: N#CNC([C]=O)c1ccc(F)cc1 + hydroxyl radical ([OH]), 111.1
N-H: N#C[N]C(C(=O)O)c1ccc(F)cc1 + hydrogen atom ([H]), 95.4
C-C: N#CN[CH]C(=O)O + Fc1cc[c]cc1, 87.2
C-H: N#CN[C](C(=O)O)c1ccc(F)cc1 + hydrogen atom ([H]), 78.9
C-C: N#CN[CH]c1ccc(F)cc1 + O=[C]O, 75.7
C-N: N#C[NH] + O=C(O)[CH]c1ccc(F)cc1, 60.1

**N#CNC(C(=O)O)c1ccco1**

C-H: N#CNC(C(=O)O)c1[c]cco1 + hydrogen atom ([H]), 120.6
C-H: N#CNC(C(=O)O)c1c[c]co1 + hydrogen atom ([H]), 120.4
C-H: N#CNC(C(=O)O)c1cc[c]o1 + hydrogen atom ([H]), 120.3
C-N: [C]#N + [NH]C(C(=O)O)c1ccco1, 113.2
O-H: N#CNC(C([O])=O)c1ccco1 + hydrogen atom ([H]), 112.5
C-O: N#CNC([C]=O)c1ccco1 + hydroxyl radical ([OH]), 110.8
N-H: N#C[N]C(C(=O)O)c1ccco1 + hydrogen atom ([H]), 96.2
C-C: N#CN[CH]C(=O)O + [c]1ccco1, 94.3
C-H: N#CN[C](C(=O)O)c1ccco1 + hydrogen atom ([H]), 79.0
C-C: N#CN[CH]c1ccco1 + O=[C]O, 71.4
C-N: N#C[NH] + O=C(O)[CH]c1ccco1, 54.5

**N#CNC(CN)C(=O)O**

C-N: [C]#N + [NH]C(CN)C(=O)O, 115.2
O-H: N#CNC(CN)C([O])=O + hydrogen atom ([H]), 113.2
C-O: N#CNC([C]=O)CN + hydroxyl radical ([OH]), 111.6
N-H: N#CNC(C[NH])C(=O)O + hydrogen atom ([H]), 102.4
N-H: N#C[N]C(CN)C(=O)O + hydrogen atom ([H]), 97.2
C-H: N#CNC([CH]N)C(=O)O + hydrogen atom ([H]), 95.0
C-N: [CH2]C(NC#N)C(=O)O + amino radical ([NH2]), 90.8
C-C: N#CN[CH]CN + O=[C]O, 87.1
C-H: N#CN[C](CN)C(=O)O + hydrogen atom ([H]), 85.6
C-N: N#C[NH] + NC[CH]C(=O)O, 74.7
C-C: N#CN[CH]C(=O)O + [CH2]N, 71.5

**N#Cc1ccc(C(NBr)C(=O)O)cc1**

C-C: [C]#N + O=C(O)C(NBr)c1cc[c]cc1, 133.1
C-H: N#Cc1[c]cc(C(NBr)C(=O)O)cc1 + hydrogen atom ([H]), 114.8
C-H: N#Cc1c[c]c(C(NBr)C(=O)O)cc1 + hydrogen atom ([H]), 114.0
C-O: N#Cc1ccc(C([C]=O)NBr)cc1 + hydroxyl radical ([OH]), 110.1
N-H: N#Cc1ccc(C([N]Br)C(=O)O)cc1 + hydrogen atom ([H]), 92.5
C-N: N#Cc1ccc([CH]C(=O)O)cc1 + [NH]Br, 59.8
Br-N: N#Cc1ccc(C([NH])C(=O)O)cc1 + bromine atom ([Br]), 50.4

**N#Cc1ccc(NC(Br)C(=O)O)cc1**

C-C: [C]#N + O=C(O)C(Br)Nc1cc[c]cc1, 135.1
C-H: N#Cc1[c]cc(NC(Br)C(=O)O)cc1 + hydrogen atom ([H]), 114.6
C-H: N#Cc1c[c]c(NC(Br)C(=O)O)cc1 + hydrogen atom ([H]), 114.4
O-H: N#Cc1ccc(NC(Br)C([O])=O)cc1 + hydrogen atom ([H]), 113.5
C-O: N#Cc1ccc(NC(Br)[C]=O)cc1 + hydroxyl radical ([OH]), 111.2
C-N: N#Cc1cc[c]cc1 + [NH]C(Br)C(=O)O, 105.7
N-H: N#Cc1ccc([N]C(Br)C(=O)O)cc1 + hydrogen atom ([H]), 94.8
C-H: N#Cc1ccc(N[C](Br)C(=O)O)cc1 + hydrogen atom ([H]), 87.9
C-C: N#Cc1ccc(N[CH]Br)cc1 + O=[C]O, 86.4
C-N: N#Cc1ccc([NH])cc1 + O=C(O)[CH]Br, 72.5
C-Br: N#Cc1ccc(N[CH]C(=O)O)cc1 + bromine atom ([Br]), 50.7

**N#Cc1ccc(NC(CCl)C(=O)O)cc1**

C-C: [C]#N + O=C(O)C(CCl)Nc1cc[c]cc1, 136.2
C-H: N#Cc1[c]cc(NC(CCl)C(=O)O)cc1 + hydrogen atom ([H]), 114.2
C-H: N#Cc1c[c]c(NC(CCl)C(=O)O)cc1 + hydrogen atom ([H]), 112.5
C-O: N#Cc1ccc(NC([C]=O)CCl)cc1 + hydroxyl radical ([OH]), 109.2
C-N: N#Cc1cc[c]cc1 + [NH]C(CCl)C(=O)O, 102.5
C-H: N#Cc1ccc(NC([CH]Cl)C(=O)O)cc1 + hydrogen atom ([H]), 97.8
N-H: N#Cc1ccc([N]C(CCl)C(=O)O)cc1 + hydrogen atom ([H]), 92.2
C-Cl: [CH2]C(Nc1ccc(C#N)cc1)C(=O)O + chlorine atom ([Cl]), 83.6
C-H: N#Cc1ccc(N[C](CCl)C(=O)O)cc1 + hydrogen atom ([H]), 81.7
C-C: N#Cc1ccc(N[CH]CCl)cc1 + O=[C]O, 79.7
C-N: N#Cc1ccc([NH])cc1 + O=C(O)[CH]CCl, 69.1
C-C: N#Cc1ccc(N[CH]C(=O)O)cc1 + [CH2]Cl, 66.9

**NC(=O)C(N)C(=O)O**

N-H: [NH]C(=O)C(N)C(=O)O + hydrogen atom ([H]), 115.2
O-H: NC(=O)C(N)C([O])=O + hydrogen atom ([H]), 114.9
C-O: NC(=O)C(N)[C]=O + hydroxyl radical ([OH]), 114.4
C-N: amino radical ([NH2]) + NC([C]=O)C(=O)O, 105.8
N-H: [NH]C(C(N)=O)C(=O)O + hydrogen atom ([H]), 101.4
C-N: NC(=O)[CH]C(=O)O + amino radical ([NH2]), 83.1
C-C: N[CH]C(N)=O + O=[C]O, 78.3
C-H: N[C](C(N)=O)C(=O)O + hydrogen atom ([H]), 74.7
C-C: N[C]=O + N[CH]C(=O)O, 71.7

**NC(=O)C(NC1CC1)C(=O)O**

N-H: [NH]C(=O)C(NC1CC1)C(=O)O + hydrogen atom ([H]), 115.2
C-O: NC(=O)C([C]=O)NC1CC1 + hydroxyl radical ([OH]), 114.0
C-H: NC(=O)C(NC1[CH]C1)C(=O)O + hydrogen atom ([H]), 109.9
C-N: amino radical ([NH2]) + O=[C]C(NC1CC1)C(=O)O, 106.7
C-H: NC(=O)C(N[C]1CC1)C(=O)O + hydrogen atom ([H]), 101.3
N-H: NC(=O)C([N]C1CC1)C(=O)O + hydrogen atom ([H]), 93.8
C-N: [NH]C(C(N)=O)C(=O)O + [CH]1CC1, 93.8
C-C: NC(=O)[CH]NC1CC1 + O=[C]O, 77.6
C-H: NC(=O)[C](NC1CC1)C(=O)O + hydrogen atom ([H]), 77.5
C-N: NC(=O)[CH]C(=O)O + [NH]C1CC1, 75.7
C-C: N[C]=O + O=C(O)[CH]NC1CC1, 71.0